## Reaction enthalpies from bond strengths, computed (gas phase, 298.15 K, bond dissociation enthalpies in kcal/mol, from a machine-learned potential, ±0.5 kcal/mol)

NCCC(O)(O)C=O + CCl → CCN + O=CC(O)(O)CCl
Broken: C-C in NCCC(O)(O)C=O 87.5, C-Cl in CCl 83.6
Formed: C-C in CCN 82.5, C-Cl in O=CC(O)(O)CCl 84.5
ΔH = 171.1 - 167.0 = 4.1 kcal/mol